# Electron affinities of radicals (computed, gas phase, 298.15 K, ±0.02 eV)

radical	anion	electron affinity (eV)
[NH]CC1CCN(CN)CC1	[NH-]CC1CCN(CN)CC1	0.842
[NH]CN1CCC(CN)CC1	[NH-]CN1CCC(CN)CC1	1.012
CP(C)C12CC[N]CC1C2	CP(C)C12CC[N-]CC1C2	1.030
CC#CC1CCC=CC1c1ccc([NH])cc1	CC#CC1CCC=CC1c1ccc([NH-])cc1	1.661
[CH2]C(=O)OC1CCCC1C(F)(F)F	[CH2-]C(=O)OC1CCCC1C(F)(F)F	2.032
CC[CH]S(=O)(=O)NCOC	CC[CH-]S(=O)(=O)NCOC	2.042
CCc1cscc1[S]	CCc1cscc1[S-]	2.309
[CH2]C(=O)Oc1ccc(C=O)cn1	[CH2-]C(=O)Oc1ccc(C=O)cn1	2.643
[CH2]S(=O)(=O)c1ccccc1C(=O)O	[CH2-]S(=O)(=O)c1ccccc1C(=O)O	3.005
CCCS(=O)(=O)[N]COC	CCCS(=O)(=O)[N-]COC	3.215
[C]#CCC(O)(O)C[SiH3]	[C-]#CCC(O)(O)C[SiH3]	3.639
CS(=O)(=O)c1ccccc1C([O])=O	CS(=O)(=O)c1ccccc1C(=O)[O-]	4.114